**Proton affinities of COCC=Cc1cccc(OC(C)=O)c1 (computed, gas phase, 298.15 K, ±0.6 kcal/mol)**

ion formed: atom, proton affinity (kcal/mol)
C[OH+]CC=Cc1cccc(OC(C)=O)c1: O, 214.6
COCC=Cc1cccc(OC(C)=[OH+])c1: O, 203.7
COCC=Cc1cccc([OH+]C(C)=O)c1: O, 184.5